# Computed conformers (isolated molecules, atoms numbered as in the SMILES, hydrogens last, from a machine-learned potential, ±0.1 kcal/mol)

## CN(CP(C)C)C(=O)CC#N

{"conformer": "1", "shape": "C1-N2-C3-P4 -80°; N2-C3-P4-C5 -81°; C1-N2-C7-O8 179°; N2-C7-C9-C10 -61°", "energy_above_the_lowest_kcal_per_mol": 0.00}
{"conformer": "2", "shape": "C1-N2-C3-P4 -71°; N2-C3-P4-C5 -73°; C1-N2-C7-O8 177°; N2-C7-C9-C10 65°", "energy_above_the_lowest_kcal_per_mol": 0.30}
{"conformer": "3", "shape": "C1-N2-C3-P4 95°; N2-C3-P4-C5 -49°; C1-N2-C7-O8 170°; N2-C7-C9-C10 -68°", "energy_above_the_lowest_kcal_per_mol": 0.52}
{"conformer": "4", "shape": "C1-N2-C3-P4 -97°; N2-C3-P4-C5 -53°; C1-N2-C7-O8 -172°; N2-C7-C9-C10 -66°", "energy_above_the_lowest_kcal_per_mol": 0.86}
{"conformer": "5", "shape": "C1-N2-C3-P4 105°; N2-C3-P4-C5 -174°; C1-N2-C7-O8 -3°; N2-C7-C9-C10 -74°", "energy_above_the_lowest_kcal_per_mol": 1.00}

## CN(CP(C)C)C(=O)CC1CC1

{"conformer": "1", "shape": "C1-N2-C3-P4 79°; N2-C3-P4-C5 74°; C1-N2-C7-O8 179°; N2-C7-C9-C10 -81°; C7-C9-C10-C11 -141°", "energy_above_the_lowest_kcal_per_mol": 0.00}
{"conformer": "2", "shape": "C1-N2-C3-P4 -77°; N2-C3-P4-C5 -175°; C1-N2-C7-O8 -180°; N2-C7-C9-C10 76°; C7-C9-C10-C11 72°", "energy_above_the_lowest_kcal_per_mol": 0.00}
{"conformer": "3", "shape": "C1-N2-C3-P4 -81°; N2-C3-P4-C5 -76°; C1-N2-C7-O8 -175°; N2-C7-C9-C10 178°; C7-C9-C10-C11 -158°", "energy_above_the_lowest_kcal_per_mol": 0.46}
{"conformer": "4", "shape": "C1-N2-C3-P4 -98°; N2-C3-P4-C5 49°; C1-N2-C7-O8 -171°; N2-C7-C9-C10 -176°; C7-C9-C10-C11 89°", "energy_above_the_lowest_kcal_per_mol": 0.98}
{"conformer": "5", "shape": "C1-N2-C3-P4 -79°; N2-C3-P4-C5 -178°; C1-N2-C7-O8 180°; N2-C7-C9-C10 104°; C7-C9-C10-C11 -157°", "energy_above_the_lowest_kcal_per_mol": 0.98}

## CN(CP(C)C)C(=O)CCC(=O)O

{"conformer": "1", "shape": "C1-N2-C3-P4 69°; N2-C3-P4-C5 74°; C1-N2-C7-O8 -176°; N2-C7-C9-C10 -168°; C7-C9-C10-C11 65°", "energy_above_the_lowest_kcal_per_mol": 0.00}
{"conformer": "2", "shape": "C1-N2-C3-P4 -79°; N2-C3-P4-C5 -74°; C1-N2-C7-O8 -177°; N2-C7-C9-C10 170°; C7-C9-C10-C11 -65°", "energy_above_the_lowest_kcal_per_mol": 0.10}
{"conformer": "3", "shape": "C1-N2-C3-P4 -96°; N2-C3-P4-C5 51°; C1-N2-C7-O8 -170°; N2-C7-C9-C10 -141°; C7-C9-C10-C11 68°", "energy_above_the_lowest_kcal_per_mol": 1.35}
{"conformer": "4", "shape": "C1-N2-C3-P4 81°; N2-C3-P4-C5 180°; C1-N2-C7-O8 179°; N2-C7-C9-C10 179°; C7-C9-C10-C11 -179°", "energy_above_the_lowest_kcal_per_mol": 1.43}
{"conformer": "5", "shape": "C1-N2-C3-P4 -81°; N2-C3-P4-C5 -75°; C1-N2-C7-O8 -177°; N2-C7-C9-C10 179°; C7-C9-C10-C11 -61°", "energy_above_the_lowest_kcal_per_mol": 1.90}

## CN(CP(C)C)C(=O)C[S@](C)=O

{"conformer": "1", "shape": "C1-N2-C3-P4 -70°; N2-C3-P4-C5 -165°; C1-N2-C7-O8 178°; N2-C7-C9-S10 92°; C7-C9-S10-C11 62°", "energy_above_the_lowest_kcal_per_mol": 0.00}
{"conformer": "2", "shape": "C1-N2-C3-P4 81°; N2-C3-P4-C5 80°; C1-N2-C7-O8 177°; N2-C7-C9-S10 84°; C7-C9-S10-C11 53°", "energy_above_the_lowest_kcal_per_mol": 1.00}
{"conformer": "3", "shape": "C1-N2-C3-P4 -102°; N2-C3-P4-C5 70°; C1-N2-C7-O8 -173°; N2-C7-C9-S10 82°; C7-C9-S10-C11 47°", "energy_above_the_lowest_kcal_per_mol": 1.46}
{"conformer": "4", "shape": "C1-N2-C3-P4 -76°; N2-C3-P4-C5 177°; C1-N2-C7-O8 1°; N2-C7-C9-S10 90°; C7-C9-S10-C11 50°", "energy_above_the_lowest_kcal_per_mol": 1.49}
{"conformer": "5", "shape": "C1-N2-C3-P4 76°; N2-C3-P4-C5 73°; C1-N2-C7-O8 -180°; N2-C7-C9-S10 -84°; C7-C9-S10-C11 -73°", "energy_above_the_lowest_kcal_per_mol": 1.91}

## CN(CP(C)C)C(=O)C[Si](C)(C)C

{"conformer": "1", "shape": "C1-N2-C3-P4 -81°; N2-C3-P4-C5 -79°; C1-N2-C7-O8 -178°; N2-C7-C9-Si10 93°; C7-C9-Si10-C11 180°", "energy_above_the_lowest_kcal_per_mol": 0.00}
{"conformer": "2", "shape": "C1-N2-C3-P4 -81°; N2-C3-P4-C5 179°; C1-N2-C7-O8 -180°; N2-C7-C9-Si10 94°; C7-C9-Si10-C11 -177°", "energy_above_the_lowest_kcal_per_mol": 0.04}
{"conformer": "3", "shape": "C1-N2-C3-P4 -69°; N2-C3-P4-C5 -75°; C1-N2-C7-O8 175°; N2-C7-C9-Si10 -98°; C7-C9-Si10-C11 -60°", "energy_above_the_lowest_kcal_per_mol": 0.87}
{"conformer": "4", "shape": "C1-N2-C3-P4 -73°; N2-C3-P4-C5 -76°; C1-N2-C7-O8 179°; N2-C7-C9-Si10 164°; C7-C9-Si10-C11 -174°", "energy_above_the_lowest_kcal_per_mol": 1.55}
{"conformer": "5", "shape": "C1-N2-C3-P4 -99°; N2-C3-P4-C5 49°; C1-N2-C7-O8 -169°; N2-C7-C9-Si10 175°; C7-C9-Si10-C11 64°", "energy_above_the_lowest_kcal_per_mol": 1.92}

## CN(CP(C)C)C(=O)Cc1cccs1

{"conformer": "1", "shape": "C1-N2-C3-P4 -77°; N2-C3-P4-C5 -74°; C1-N2-C7-O8 180°; N2-C7-C9-C10 84°; C7-C9-C10-C11 -129°", "energy_above_the_lowest_kcal_per_mol": 0.00}
{"conformer": "2", "shape": "C1-N2-C3-P4 -78°; N2-C3-P4-C5 -77°; C1-N2-C7-O8 179°; N2-C7-C9-C10 81°; C7-C9-C10-C11 -133°", "energy_above_the_lowest_kcal_per_mol": 0.01}
{"conformer": "3", "shape": "C1-N2-C3-P4 -82°; N2-C3-P4-C5 -179°; C1-N2-C7-O8 -175°; N2-C7-C9-C10 -71°; C7-C9-C10-C11 -35°", "energy_above_the_lowest_kcal_per_mol": 0.29}
{"conformer": "4", "shape": "C1-N2-C3-P4 -83°; N2-C3-P4-C5 180°; C1-N2-C7-O8 -177°; N2-C7-C9-C10 -71°; C7-C9-C10-C11 133°", "energy_above_the_lowest_kcal_per_mol": 0.53}
{"conformer": "5", "shape": "C1-N2-C3-P4 -59°; N2-C3-P4-C5 -72°; C1-N2-C7-O8 8°; N2-C7-C9-C10 -75°; C7-C9-C10-C11 -41°", "energy_above_the_lowest_kcal_per_mol": 0.98}